Effects of one substituent (calculated, gas phase, 298.15 K, ±0.5 kcal/mol):

**Bond dissociation enthalpy**

| substituent | molecule | product | bond dissociation enthalpy (kcal/mol) |
| --- | --- | --- | --- |
| dihydroxyboryl | NC(=O)COCB(O)O | NC(=O)[CH]OCB(O)O + [H] | 89.3 |
| phenyl | NC(=O)COCc1ccccc1 | NC(=O)[CH]OCc1ccccc1 + [H] | 89.4 |
| methylthio | CSCOCC(N)=O | CSCO[CH]C(N)=O + [H] | 89.9 |
| ethynyl | C#CCOCC(N)=O | C#CCO[CH]C(N)=O + [H] | 90.2 |
| formyl | NC(=O)COCC=O | NC(=O)[CH]OCC=O + [H] | 90.2 |
| mercapto | NC(=O)COCS | NC(=O)[CH]OCS + [H] | 90.3 |
| benzyl | NC(=O)COCCc1ccccc1 | NC(=O)[CH]OCCc1ccccc1 + [H] | 90.8 |
| carboxy | NC(=O)COCC(=O)O | NC(=O)[CH]OCC(=O)O + [H] | 90.9 |
| methoxycarbonyl | COC(=O)COCC(N)=O | COC(=O)CO[CH]C(N)=O + [H] | 90.9 |
| cyano | N#CCOCC(N)=O | N#CCO[CH]C(N)=O + [H] | 91.5 |
| nitro | NC(=O)COC[N+](=O)[O-] | NC(=O)[CH]OC[N+](=O)[O-] + [H] | 92.6 |
| methylsulfonyl | CS(=O)(=O)COCC(N)=O | CS(=O)(=O)CO[CH]C(N)=O + [H] | 92.6 |

| substituent | molecule | product | bond dissociation enthalpy (kcal/mol) |
| --- | --- | --- | --- |
| methylthio | COP(=O)(CC(O)CSC)OC | COP(=O)(CC([O])CSC)OC + [H] | 107.8 |
| tert-butyl | COP(=O)(CC(O)CC(C)(C)C)OC | COP(=O)(CC([O])CC(C)(C)C)OC + [H] | 108.9 |
| acetoxy | COP(=O)(CC(O)COC(C)=O)OC | COP(=O)(CC([O])COC(C)=O)OC + [H] | 109.3 |
| H | COP(=O)(CC(C)O)OC | COP(=O)(CC(C)[O])OC + [H] | 109.8 |
| bromo | COP(=O)(CC(O)CBr)OC | COP(=O)(CC([O])CBr)OC + [H] | 110.4 |
| chloro | COP(=O)(CC(O)CCl)OC | COP(=O)(CC([O])CCl)OC + [H] | 111.0 |
| cyano | COP(=O)(CC(O)CC#N)OC | COP(=O)(CC([O])CC#N)OC + [H] | 111.2 |
| nitro | COP(=O)(CC(O)C[N+](=O)[O-])OC | COP(=O)(CC([O])C[N+](=O)[O-])OC + [H] | 111.4 |

**Proton affinity**

| substituent | molecule | product | proton affinity (kcal/mol) |
| --- | --- | --- | --- |
| methylsulfonyl | CS(=O)(=O)c1cnc(CN)cn1 | CS(=O)(=O)c1cnc(CN)c[nH+]1 | 211.9 |
| formyl | NCc1cnc(C=O)cn1 | NCc1c[nH+]c(C=O)cn1 | 214.6 |
| mercapto | NCc1cnc(S)cn1 | NCc1c[nH+]c(S)cn1 | 216.0 |
| acetyl | CC(=O)c1cnc(CN)cn1 | CC(=O)c1cnc(CN)c[nH+]1 | 218.6 |
| methylthio | CSc1cnc(CN)cn1 | CSc1cnc(CN)c[nH+]1 | 219.5 |
| vinyl | C=Cc1cnc(CN)cn1 | C=Cc1cnc(CN)c[nH+]1 | 220.9 |
| cyclopropyl | NCc1cnc(C2CC2)cn1 | NCc1c[nH+]c(C2CC2)cn1 | 222.0 |
| amino | NCc1cnc(N)cn1 | NCc1c[nH+]c(N)cn1 | 222.8 |
| ethyl | CCc1cnc(CN)cn1 | CCc1cnc(CN)c[nH+]1 | 222.9 |
| dimethylamino | CN(C)c1cnc(CN)cn1 | CN(C)c1cnc(CN)c[nH+]1 | 224.4 |
| acetamido | CC(=O)Nc1cnc(CN)cn1 | CC(=O)Nc1cnc(CN)c[nH+]1 | 225.7 |
| aminomethyl | NCc1cnc(CN)cn1 | NCc1c[nH+]c(CN)cn1 | 229.7 |